Geometry (computed, gas phase, Å, at the energy minimum)

**CC[C@H](C=O)/C=C/c1ccc(F)cc1, C12H13FO**

27
CC[C@H](C=O)/C=C/c1ccc(F)cc1
C 0.6049 3.5690 -0.7534
C -1.8594 -2.6436 0.0148
C 0.6198 -0.0148 0.4641
H -0.1128 -2.3743 1.2642
H 3.1214 0.7306 -0.0416
H -2.7511 -2.0708 -0.2457
H -1.6817 -3.5994 -1.9190
H -2.2164 -3.5436 0.5160
C -0.6314 -0.4881 0.4615
C 2.4150 1.5253 -0.2416
C 1.9622 3.7461 -0.9644
F 2.3969 4.9329 -1.4164
C 2.8813 2.7457 -0.7154
C 1.0536 1.2988 -0.0249
H 1.4112 -0.6569 0.8390
O -2.9185 -1.8923 2.5042
H -0.8970 2.2096 -0.0945
H -0.7448 -2.1139 -1.7689
H -1.4431 0.1124 0.0619
C 0.1589 2.3442 -0.2809
C -1.0752 -3.0057 -1.2372
C -1.0290 -1.8320 1.0017
H 3.9318 2.9253 -0.8872
H -0.0769 4.3830 -0.9483
H -0.1875 -3.5879 -0.9863
C -1.7660 -1.5981 2.3067
H -1.1663 -1.1018 3.0916

Rotational constants (GHz): 1.649, 0.248, 0.236

**CC[C@H](C=O)/C=C\c1ccc(F)cc1, C12H13FO**

27
CC[C@H](C=O)/C=C\c1ccc(F)cc1
C -1.2847 -0.7672 -0.1424
C 1.3687 0.4771 1.0472
H -3.3492 -1.1849 0.2902
H -4.2966 -0.2010 -1.8063
C -2.7766 -0.4508 -0.2841
H -2.6829 0.2979 -2.3110
H -0.6951 -0.0821 -0.7514
H -1.5736 -1.0935 2.0131
C -1.0189 -2.1702 -0.6377
C 3.0710 2.2116 0.9800
H -3.0831 -1.4111 -2.2090
C 0.2578 -0.1402 1.7867
C 2.8861 0.6257 -0.8394
C 2.0190 1.5748 1.6225
H -1.6647 -2.9493 -0.1876
O -0.1731 -2.4695 -1.4453
H 1.3849 -0.8730 -0.6371
C 1.8296 0.0019 -0.1857
H 3.5704 3.0646 1.4139
C 3.4818 1.7230 -0.2472
H 3.2525 0.2622 -1.7877
H 0.3530 -0.1027 2.8665
H 1.6879 1.9404 2.5853
C -3.2377 -0.4418 -1.7344
C -0.8641 -0.6886 1.2987
H -2.9649 0.5187 0.1785
F 4.5025 2.3280 -0.8763

Rotational constants (GHz): 1.282, 0.331, 0.306